# Electron affinities of radicals (computed, isolated molecules, 298.15 K, ±1.8 kJ/mol)

radical,anion,electron affinity (kJ/mol)
C=CC(=O)C(=O)[S],C=CC(=O)C(=O)[S-],317.1